Heats of reaction (calculated, isolated molecules, 298.15 K, from a machine-learned potential, ±3 kJ/mol)

| reaction | heat of reaction (kJ/mol) |
| --- | --- |
| C#Cc1coc(SC)n1 + hydrogen peroxide, OO → C#Cc1coc(S(C)=O)n1 + water, O | -179.0 |
| C#Cc1coc(SC)n1 + nitric acid, O[N+](=O)[O-] → C#Cc1nc(SC)oc1[N+](=O)[O-] + water, O | -88.5 |